Calculated positions (Å) and forces (eV/Å, ±0.009), one bond to hydrogen stretched or pressed. Atoms in the order of the SMILES, hydrogens last

molecule,bond,relaxed length (Å),length (Å),"force on H, away from its neighbour (eV/Å)",energy above the relaxed shape (eV)
CN(C)[C@@H]1CC[C@H](CC(=O)O)C1=O,C6–H24,1.087,0.956,6.415,0.366
C=C([SiH3])CO/C=C/C(C)(C)C,C4–H17,1.096,0.964,6.144,0.355
C=C[C@@H](COC)S/C=C\[S@@](C)=O,C6–H21,1.094,1.422,-4.241,0.953
CC/C=C\[C@@H]1C[C@H]1CF,C1–H10,1.089,1.198,-2.631,0.158

CN(C)[C@@H]1CC[C@H](CC(=O)O)C1=O

atom,x (Å),y (Å),z (Å),Fx (eV/Å),Fy (eV/Å),Fz (eV/Å)
C1,1.215,2.512,-0.665,0.006,0.005,-0.022
N2,0.280,1.439,-0.980,0.010,-0.007,0.009
C3,-0.500,1.807,-2.150,-0.021,0.008,0.016
C4,1.003,0.173,-1.147,-0.025,-0.014,-0.031
C5,0.105,-0.970,-1.610,0.054,0.080,0.013
C6,-0.762,-1.283,-0.386,2.737,5.502,0.397
C7,0.234,-1.209,0.773,0.028,0.084,-0.049
C8,-0.317,-0.758,2.110,0.003,0.036,0.004
C9,-1.224,-1.783,2.729,-0.014,-0.058,-0.014
O10,-1.385,-2.911,2.338,0.006,0.056,0.007
O11,-1.854,-1.298,3.817,0.008,0.013,0.000
C12,1.334,-0.272,0.281,-0.039,-0.021,0.004
O13,2.296,0.061,0.929,0.041,0.018,0.024
H14,1.806,2.255,0.209,0.007,-0.003,0.010
H15,0.656,3.423,-0.460,0.000,0.000,0.004
H16,1.905,2.705,-1.501,-0.010,0.000,0.010
H17,-1.324,1.115,-2.306,0.006,0.008,0.000
H18,0.109,1.844,-3.065,0.006,0.001,-0.017
H19,-0.924,2.796,-1.983,0.005,-0.016,-0.006
H20,1.905,0.296,-1.761,0.012,0.002,0.001
H21,0.744,-1.828,-1.834,-0.005,-0.004,0.004
H22,-0.465,-0.751,-2.509,0.001,0.004,-0.015
H23,-1.526,-0.512,-0.269,0.051,0.076,0.010
H24,-1.193,-2.135,-0.439,-2.866,-5.728,-0.367
H25,0.706,-2.187,0.902,-0.003,-0.012,-0.001
H26,-0.866,0.180,2.010,0.008,-0.021,0.002
H27,0.498,-0.569,2.812,0.000,-0.001,0.002
H28,-2.393,-2.020,4.162,-0.007,-0.011,0.004

C=C([SiH3])CO/C=C/C(C)(C)C

atom,x (Å),y (Å),z (Å),Fx (eV/Å),Fy (eV/Å),Fz (eV/Å)
C1,2.766,-2.314,2.054,-0.019,-0.010,0.010
C2,1.436,-2.199,2.144,0.056,0.010,0.084
Si3,0.489,-3.231,3.372,0.020,0.011,0.020
C4,0.662,-1.250,1.277,3.695,2.980,3.353
O5,1.535,-0.517,0.446,0.154,0.131,-0.082
C6,0.949,0.355,-0.419,-0.015,-0.054,0.040
C7,-0.354,0.603,-0.567,0.028,0.018,-0.037
C8,-0.938,1.578,-1.560,-0.003,0.009,0.028
C9,0.128,2.278,-2.394,0.015,-0.012,-0.032
C10,-1.883,0.814,-2.491,-0.032,-0.004,0.004
C11,-1.744,2.631,-0.793,-0.016,-0.009,-0.001
H12,3.310,-3.008,2.681,-0.004,-0.009,0.001
H13,3.335,-1.718,1.355,0.019,0.013,-0.008
H14,1.424,-4.168,4.019,-0.004,-0.001,0.001
H15,-0.588,-3.984,2.696,-0.001,-0.003,-0.004
H16,-0.143,-2.373,4.396,-0.002,-0.007,-0.015
H17,0.034,-1.742,0.735,-3.976,-3.133,-3.482
H18,0.080,-0.559,1.898,0.069,0.055,0.100
H19,1.706,0.850,-1.008,0.006,0.010,-0.011
H20,-1.080,0.083,0.046,-0.018,-0.015,0.015
H21,-0.346,2.966,-3.094,-0.006,0.000,0.005
H22,0.712,1.562,-2.975,-0.009,0.012,0.011
H23,0.810,2.854,-1.768,0.004,0.003,0.006
H24,-2.380,1.500,-3.179,0.005,-0.002,0.000
H25,-2.653,0.292,-1.919,0.012,0.011,-0.011
H26,-1.335,0.075,-3.075,0.006,-0.010,-0.001
H27,-2.511,2.159,-0.177,0.006,0.008,-0.005
H28,-1.095,3.214,-0.139,0.003,-0.005,0.006
H29,-2.239,3.313,-1.486,0.002,0.000,0.002

C=C[C@@H](COC)S/C=C\[S@@](C)=O

atom,x (Å),y (Å),z (Å),Fx (eV/Å),Fy (eV/Å),Fz (eV/Å)
C1,-2.436,-1.781,1.126,0.015,0.006,0.000
C2,-1.387,-1.682,0.309,0.006,0.010,0.003
C3,-0.058,-1.164,0.745,-0.010,0.019,-0.004
C4,1.081,-2.119,0.437,-0.012,0.040,0.111
O5,1.148,-2.310,-0.954,0.377,-0.563,-0.075
C6,2.199,-3.180,-1.309,-0.800,-2.753,1.485
S7,0.328,0.422,-0.085,-0.009,0.030,0.005
C8,-0.852,1.434,0.703,0.002,0.001,0.001
C9,-0.773,2.767,0.767,0.024,-0.019,-0.012
S10,0.636,3.685,0.208,-0.006,0.011,0.003
C11,0.010,4.010,-1.449,0.020,-0.006,-0.002
O12,0.613,4.976,0.933,0.000,-0.016,-0.006
H13,-3.387,-2.155,0.775,-0.007,-0.003,0.004
H14,-2.366,-1.496,2.169,0.001,-0.006,-0.008
H15,-1.464,-1.966,-0.733,-0.008,-0.003,0.001
H16,-0.056,-0.974,1.819,-0.001,-0.009,-0.003
H17,0.891,-3.073,0.947,0.014,-0.004,-0.068
H18,2.024,-1.707,0.813,0.006,-0.010,0.000
H19,2.192,-3.270,-2.391,-0.101,-0.273,0.095
H20,3.165,-2.782,-0.985,-0.084,-0.293,0.199
H21,2.015,-4.465,-0.728,0.606,3.823,-1.735
H22,-1.726,0.920,1.090,0.001,-0.002,-0.005
H23,-1.546,3.378,1.216,-0.016,0.012,0.007
H24,-0.123,3.062,-1.968,-0.004,0.005,0.002
H25,0.755,4.620,-1.955,0.002,-0.002,0.002
H26,-0.930,4.551,-1.364,-0.016,0.003,-0.001

CC/C=C\[C@@H]1C[C@H]1CF

atom,x (Å),y (Å),z (Å),Fx (eV/Å),Fy (eV/Å),Fz (eV/Å)
C1,1.082,2.521,-0.236,-1.929,-0.183,1.299
C2,1.406,1.156,-0.842,-0.121,-0.012,0.084
C3,0.331,0.700,-1.779,-0.005,-0.007,-0.005
C4,-0.474,-0.349,-1.585,0.020,-0.001,0.001
C5,-0.400,-1.254,-0.406,0.003,0.004,0.005
C6,-1.656,-1.869,0.140,-0.001,0.001,-0.002
C7,-0.943,-0.801,0.925,-0.016,0.008,-0.005
C8,-0.230,-1.198,2.169,0.040,-0.019,-0.053
F9,0.870,-0.367,2.384,-0.002,-0.003,0.005
H10,0.088,2.458,0.429,2.182,0.162,-1.461
H11,0.919,3.266,-1.015,-0.086,0.000,0.044
H12,1.894,2.868,0.402,-0.082,-0.010,0.058
H13,2.348,1.223,-1.390,0.027,0.029,-0.004
H14,1.547,0.428,-0.044,-0.001,0.021,-0.017
H15,0.189,1.295,-2.675,0.000,0.001,0.009
H16,-1.226,-0.574,-2.332,-0.012,-0.001,-0.003
H17,0.487,-1.873,-0.339,0.004,-0.003,-0.004
H18,-2.588,-1.595,-0.333,0.007,0.000,0.002
H19,-1.611,-2.883,0.509,-0.003,-0.004,0.003
H20,-1.405,0.177,0.942,0.009,0.003,0.000
H21,0.146,-2.219,2.089,-0.008,0.012,0.006
H22,-0.866,-1.117,3.048,-0.025,0.005,0.039